# Electron affinities of radicals (computed, isolated molecules, 298.15 K, machine-learned potential, ±0.5 kcal/mol)

radical: anion; electron affinity (kcal/mol)
CCC=N[CH]C(=O)OC: CCC=N[CH-]C(=O)OC; 39.9
CC(=O)[C]1NC(=O)C1CC#N: CC(=O)[C-]1NC(=O)C1CC#N; 48.0
CC(=O)C1NC(=O)C1[CH]C#N: CC(=O)C1NC(=O)C1[CH-]C#N; 51.5
CC(=O)C1NC(=O)[C]1CC#N: CC(=O)C1NC(=O)[C-]1CC#N; 60.0
[CH2]C(=O)C1NC(=O)C1CC#N: [CH2-]C(=O)C1NC(=O)C1CC#N; 63.9
CC(=O)C1[N]C(=O)C1CC#N: CC(=O)C1[N-]C(=O)C1CC#N; 82.7